## Calculated bond strengths (isolated molecules, 298.15 K, ±0.6 kcal/mol)

### CN(C)C1CC(C(F)(F)F)C(=O)O1

bond: radicals formed; bond dissociation enthalpy (kcal/mol)
C-N: methyl radical ([CH3]) + C[N]C1CC(C(F)(F)F)C(=O)O1; 81.6
C-N: C[N]C + O=C1O[CH]CC1C(F)(F)F; 84.1
C-C: CN(C)C1C[CH]C(=O)O1 + F[C](F)F; 90.9
C-F: CN(C)C1CC([C](F)F)C(=O)O1 + fluorine atom ([F]); 126.9
C-H: [CH2]N(C)C1CC(C(F)(F)F)C(=O)O1 + hydrogen atom ([H]); 94.2
C-H: CN(C)[C]1CC(C(F)(F)F)C(=O)O1 + hydrogen atom ([H]); 94.6
C-H: CN(C)C1[CH]C(C(F)(F)F)C(=O)O1 + hydrogen atom ([H]); 99.1
C-H: CN(C)C1C[C](C(F)(F)F)C(=O)O1 + hydrogen atom ([H]); 96.5

### CN(C)C1CC(C(N)=O)OC1=O

C-N: methyl radical ([CH3]) + C[N]C1CC(C(N)=O)OC1=O; 77.7
C-N: C[N]C + NC(=O)C1C[CH]C(=O)O1; 72.5
C-C: CN(C)C1C[CH]OC1=O + N[C]=O; 86.3
C-N: CN(C)C1CC([C]=O)OC1=O + amino radical ([NH2]); 103.0
C-H: [CH2]N(C)C1CC(C(N)=O)OC1=O + hydrogen atom ([H]); 93.4
C-H: CN(C)[C]1CC(C(N)=O)OC1=O + hydrogen atom ([H]); 78.3
C-H: CN(C)C1[CH]C(C(N)=O)OC1=O + hydrogen atom ([H]); 98.6
C-H: CN(C)C1C[C](C(N)=O)OC1=O + hydrogen atom ([H]); 89.8
N-H: CN(C)C1CC(C([NH])=O)OC1=O + hydrogen atom ([H]); 115.7